**Conformers, calculated (isolated molecules, atoms numbered as in the SMILES, hydrogens last, ±0.4 kJ/mol)**

CO[C@H]1CC[C@](/C=N/O)(C(C)C)CC1

| conformer | shape | relative energy (kJ/mol) |
| --- | --- | --- |
| 1 | C1-O2-C3-C4 170°; C5-C6-C7-N8 139°; C7-N8-O9-H24 179°; C5-C6-C10-C11 -174°; O2 on C3 equatorial; C7 on C6 axial; C10 on C6 equatorial | 0.00 |
| 2 | C1-O2-C3-C4 72°; C5-C6-C7-N8 -15°; C7-N8-O9-H24 -179°; C5-C6-C10-C11 55°; O2 on C3 equatorial; C7 on C6 axial; C10 on C6 equatorial | 2.00 |
| 3 | C1-O2-C3-C4 70°; C5-C6-C7-N8 -32°; C7-N8-O9-H24 -178°; C5-C6-C10-C11 174°; O2 on C3 equatorial; C7 on C6 axial; C10 on C6 equatorial | 4.48 |
| 4 | C1-O2-C3-C4 -68°; C5-C6-C7-N8 137°; C7-N8-O9-H24 179°; C5-C6-C10-C11 61°; O2 on C3 equatorial; C7 on C6 axial; C10 on C6 equatorial | 7.97 |

CO[C@H]1CC[C@](/C=N\O)(C(C)C)CC1

| conformer | shape | relative energy (kJ/mol) |
| --- | --- | --- |
| 1 | C1-O2-C3-C4 170°; C5-C6-C7-N8 171°; C7-N8-O9-H24 -180°; C5-C6-C10-C11 -67°; O2 on C3 equatorial; C7 on C6 axial; C10 on C6 equatorial | 0.00 |
| 2 | C1-O2-C3-C4 69°; C5-C6-C7-N8 151°; C7-N8-O9-H24 -179°; C5-C6-C10-C11 58°; O2 on C3 equatorial; C7 on C6 axial; C10 on C6 equatorial | 0.68 |
| 3 | C1-O2-C3-C4 74°; C5-C6-C7-N8 170°; C7-N8-O9-H24 -179°; C5-C6-C10-C11 -66°; O2 on C3 equatorial; C7 on C6 axial; C10 on C6 equatorial | 0.79 |
| 4 | C1-O2-C3-C4 71°; C5-C6-C7-N8 -30°; C7-N8-O9-H24 179°; C5-C6-C10-C11 -63°; O2 on C3 equatorial; C7 on C6 axial; C10 on C6 equatorial | 1.91 |

CC(=O)N(N)c1cc(CN)ccc1C(=O)c1n[nH]c(/C=N/O)n1

| conformer | shape | relative energy (kJ/mol) |
| --- | --- | --- |
| 1 | C1-C2-N4-N5 171°; C2-N4-N5-H27 98°; C2-N4-C6-C7 127°; C7-C8-C9-N10 -4°; C8-C9-N10-H32 60° | 0.00 |
| 2 | C1-C2-N4-N5 -170°; C2-N4-N5-H27 8°; C2-N4-C6-C7 72°; C7-C8-C9-N10 151°; C8-C9-N10-H32 173°; hydrogen bond N5-H···O3 2.10 Å | 2.35 |
| 3 | C1-C2-N4-N5 -167°; C2-N4-N5-H27 -86°; C2-N4-C6-C7 78°; C7-C8-C9-N10 -43°; C8-C9-N10-H32 -68° | 10.92 |
| 4 | C1-C2-N4-N5 -5°; C2-N4-N5-H27 127°; C2-N4-C6-C7 -127°; C7-C8-C9-N10 26°; C8-C9-N10-H32 68° | 11.87 |
| 5 | C1-C2-N4-N5 170°; C2-N4-N5-H27 -15°; C2-N4-C6-C7 129°; C7-C8-C9-N10 -47°; C8-C9-N10-H32 66°; hydrogen bond N5-H···N23 2.27 Å | 13.15 |

CC(=O)N(N)c1cc(CN)ccc1C(=O)c1n[nH]c(/C=N\O)n1

| conformer | shape | relative energy (kJ/mol) |
| --- | --- | --- |
| 1 | C1-C2-N4-N5 172°; C2-N4-N5-H27 99°; C2-N4-C6-C7 127°; C7-C8-C9-N10 -138°; C8-C9-N10-H32 68°; hydrogen bond N5-H···O3 2.11 Å; hydrogen bond N18-H···O22 2.10 Å | 0.00 |
| 2 | C1-C2-N4-N5 -170°; C2-N4-N5-H27 7°; C2-N4-C6-C7 72°; C7-C8-C9-N10 144°; C8-C9-N10-H32 175°; hydrogen bond N5-H···O3 2.09 Å; hydrogen bond N18-H···O22 2.12 Å | 1.34 |
| 3 | C1-C2-N4-N5 172°; C2-N4-N5-H27 98°; C2-N4-C6-C7 127°; C7-C8-C9-N10 -98°; C8-C9-N10-H32 57°; hydrogen bond N5-H···O3 2.12 Å; hydrogen bond N18-H···O22 2.10 Å | 1.42 |
| 4 | C1-C2-N4-N5 -177°; C2-N4-N5-H27 77°; C2-N4-C6-C7 110°; C7-C8-C9-N10 26°; C8-C9-N10-H32 -174°; hydrogen bond N18-H···O22 2.12 Å | 11.24 |
| 5 | C1-C2-N4-N5 -177°; C2-N4-N5-H27 -32°; C2-N4-C6-C7 112°; C7-C8-C9-N10 86°; C8-C9-N10-H32 -59°; hydrogen bond N18-H···O22 2.12 Å | 11.36 |

CN(C)C/N=C/CCN

| conformer | shape | relative energy (kJ/mol) |
| --- | --- | --- |
| 1 | C1-N2-C4-N5 63°; N2-C4-N5-C6 -178°; N5-C6-C7-C8 -2°; C6-C7-C8-N9 -67°; C7-C8-N9-H23 -171° | 0.00 |
| 2 | C1-N2-C4-N5 67°; N2-C4-N5-C6 132°; N5-C6-C7-C8 6°; C6-C7-C8-N9 67°; C7-C8-N9-H23 -71° | 0.69 |
| 3 | C1-N2-C4-N5 65°; N2-C4-N5-C6 127°; N5-C6-C7-C8 120°; C6-C7-C8-N9 -68°; C7-C8-N9-H23 175° | 2.63 |
| 4 | C1-N2-C4-N5 -64°; N2-C4-N5-C6 -130°; N5-C6-C7-C8 113°; C6-C7-C8-N9 64°; C7-C8-N9-H23 -173° | 3.51 |
| 5 | C1-N2-C4-N5 64°; N2-C4-N5-C6 124°; N5-C6-C7-C8 112°; C6-C7-C8-N9 178°; C7-C8-N9-H23 59° | 3.81 |

CN(C)C/N=C\CCN

| conformer | shape | relative energy (kJ/mol) |
| --- | --- | --- |
| 1 | C1-N2-C4-N5 63°; N2-C4-N5-C6 -176°; N5-C6-C7-C8 108°; C6-C7-C8-N9 -64°; C7-C8-N9-H23 67° | 0.00 |
| 2 | C1-N2-C4-N5 -63°; N2-C4-N5-C6 -178°; N5-C6-C7-C8 -178°; C6-C7-C8-N9 63°; C7-C8-N9-H23 68° | 1.90 |
| 3 | C1-N2-C4-N5 -62°; N2-C4-N5-C6 -174°; N5-C6-C7-C8 101°; C6-C7-C8-N9 176°; C7-C8-N9-H23 65° | 4.67 |
| 4 | C1-N2-C4-N5 -62°; N2-C4-N5-C6 -174°; N5-C6-C7-C8 103°; C6-C7-C8-N9 179°; C7-C8-N9-H23 178° | 5.16 |